Calculated reaction enthalpies from bond strengths (gas phase, 298.15 K, bond dissociation enthalpies in kJ/mol, from a machine-learned potential, ±2 kJ/mol):

NCc1ccncc1C(N)=O + Cl → NC(=O)c1cnccc1C(N)Cl + [H][H]; broken C-H in NCc1ccncc1C(N)=O 336.5, Cl-H in Cl 431.1; formed C-Cl in NC(=O)c1cnccc1C(N)Cl 278.3, H-H in [H][H] 435.4; ΔH 767.6 - 713.7 = 53.9 kJ/mol